## Computed bond dissociation enthalpies (isolated molecules, 298.15 K, ±0.03 eV)

### CS(=O)(=O)c1cccc2cc(C=O)[nH]c12

| bond | radicals formed | bond dissociation enthalpy (eV) |
| --- | --- | --- |
| C-S | methyl radical, [CH3] + O=Cc1cc2cccc([S](=O)=O)c2[nH]1 | 3.142 |
| C-S | C[S](=O)=O + O=Cc1cc2ccc[c]c2[nH]1 | 3.746 |
| C-C | CS(=O)(=O)c1cccc2c[c][nH]c12 + formyl radical, [CH]=O | 4.646 |
| C-H | [CH2]S(=O)(=O)c1cccc2cc(C=O)[nH]c12 + hydrogen atom, [H] | 4.517 |
| C-H | CS(=O)(=O)c1[c]ccc2cc(C=O)[nH]c12 + hydrogen atom, [H] | 4.975 |
| C-H | CS(=O)(=O)c1c[c]cc2cc(C=O)[nH]c12 + hydrogen atom, [H] | 4.935 |
| C-H | CS(=O)(=O)c1cc[c]c2cc(C=O)[nH]c12 + hydrogen atom, [H] | 4.920 |
| C-H | CS(=O)(=O)c1cccc2[c]c(C=O)[nH]c12 + hydrogen atom, [H] | 5.222 |
| C-H | CS(=O)(=O)c1cccc2cc([C]=O)[nH]c12 + hydrogen atom, [H] | 4.005 |
| N-H | CS(=O)(=O)c1cccc2c1[N]C(C=O)=C2 + hydrogen atom, [H] | 4.352 |

### CS(=O)(=O)c1cccc2cc(F)[nH]c12

| bond | radicals formed | bond dissociation enthalpy (eV) |
| --- | --- | --- |
| C-S | methyl radical, [CH3] + O=[S](=O)c1cccc2cc(F)[nH]c12 | 3.139 |
| C-S | C[S](=O)=O + Fc1cc2ccc[c]c2[nH]1 | 3.817 |
| C-F | CS(=O)(=O)c1cccc2c[c][nH]c12 + fluorine atom, [F] | 5.629 |
| C-H | [CH2]S(=O)(=O)c1cccc2cc(F)[nH]c12 + hydrogen atom, [H] | 4.516 |
| C-H | CS(=O)(=O)c1[c]ccc2cc(F)[nH]c12 + hydrogen atom, [H] | 4.978 |
| C-H | CS(=O)(=O)c1c[c]cc2cc(F)[nH]c12 + hydrogen atom, [H] | 4.926 |
| C-H | CS(=O)(=O)c1cc[c]c2cc(F)[nH]c12 + hydrogen atom, [H] | 4.918 |
| C-H | CS(=O)(=O)c1cccc2[c]c(F)[nH]c12 + hydrogen atom, [H] | 5.290 |
| N-H | CS(=O)(=O)c1cccc2c1[N]C(F)=C2 + hydrogen atom, [H] | 4.010 |

### CS(=O)(=O)c1cccc2cc(N)[nH]c12

| bond | radicals formed | bond dissociation enthalpy (eV) |
| --- | --- | --- |
| C-S | methyl radical, [CH3] + Nc1cc2cccc([S](=O)=O)c2[nH]1 | 3.123 |
| C-S | C[S](=O)=O + Nc1cc2ccc[c]c2[nH]1 | 3.847 |
| C-N | CS(=O)(=O)c1cccc2c[c][nH]c12 + amino radical, [NH2] | 4.803 |
| C-H | [CH2]S(=O)(=O)c1cccc2cc(N)[nH]c12 + hydrogen atom, [H] | 4.509 |
| C-H | CS(=O)(=O)c1[c]ccc2cc(N)[nH]c12 + hydrogen atom, [H] | 4.976 |
| C-H | CS(=O)(=O)c1c[c]cc2cc(N)[nH]c12 + hydrogen atom, [H] | 4.916 |
| C-H | CS(=O)(=O)c1cc[c]c2cc(N)[nH]c12 + hydrogen atom, [H] | 4.904 |
| C-H | CS(=O)(=O)c1cccc2[c]c(N)[nH]c12 + hydrogen atom, [H] | 5.233 |
| N-H | CS(=O)(=O)c1cccc2cc([NH])[nH]c12 + hydrogen atom, [H] | 3.560 |
| N-H | CS(=O)(=O)c1cccc2c1[N]C(N)=C2 + hydrogen atom, [H] | 3.800 |

### CS(=O)(=O)c1cccc2cc([N+](=O)[O-])[nH]c12

| bond | radicals formed | bond dissociation enthalpy (eV) |
| --- | --- | --- |
| C-S | methyl radical, [CH3] + O=[N+]([O-])c1cc2cccc([S](=O)=O)c2[nH]1 | 3.156 |
| C-S | C[S](=O)=O + O=[N+]([O-])c1cc2ccc[c]c2[nH]1 | 3.746 |
| C-H | [CH2]S(=O)(=O)c1cccc2cc([N+](=O)[O-])[nH]c12 + hydrogen atom, [H] | 4.520 |
| C-H | CS(=O)(=O)c1[c]ccc2cc([N+](=O)[O-])[nH]c12 + hydrogen atom, [H] | 4.977 |
| C-H | CS(=O)(=O)c1c[c]cc2cc([N+](=O)[O-])[nH]c12 + hydrogen atom, [H] | 4.940 |
| C-H | CS(=O)(=O)c1cc[c]c2cc([N+](=O)[O-])[nH]c12 + hydrogen atom, [H] | 4.936 |
| C-H | CS(=O)(=O)c1cccc2[c]c([N+](=O)[O-])[nH]c12 + hydrogen atom, [H] | 5.299 |
| N-H | CS(=O)(=O)c1cccc2c1[N]C([N+](=O)[O-])=C2 + hydrogen atom, [H] | 4.351 |
| C-N | CS(=O)(=O)c1cccc2c[c][nH]c12 + O=[N+][O-] | 3.354 |

### CSc1cc2cccc(-c3ccccc3)c2[nH]1

| bond | radicals formed | bond dissociation enthalpy (eV) |
| --- | --- | --- |
| C-S | methyl radical, [CH3] + [S]c1cc2cccc(-c3ccccc3)c2[nH]1 | 2.557 |
| C-S | C[S] + [c]1cc2cccc(-c3ccccc3)c2[nH]1 | 4.049 |
| C-C | CSc1cc2ccc[c]c2[nH]1 + phenyl radical, [c]1ccccc1 | 5.196 |
| C-H | [CH2]Sc1cc2cccc(-c3ccccc3)c2[nH]1 + hydrogen atom, [H] | 4.099 |
| C-H | CSc1[c]c2cccc(-c3ccccc3)c2[nH]1 + hydrogen atom, [H] | 5.212 |
| C-H | CSc1cc2[c]ccc(-c3ccccc3)c2[nH]1 + hydrogen atom, [H] | 4.918 |
| C-H | CSc1cc2c[c]cc(-c3ccccc3)c2[nH]1 + hydrogen atom, [H] | 4.902 |
| C-H | CSc1cc2cc[c]c(-c3ccccc3)c2[nH]1 + hydrogen atom, [H] | 4.907 |
| C-H | CSc1cc2cccc(-c3[c]cccc3)c2[nH]1 + hydrogen atom, [H] | 4.857 |
| C-H | CSc1cc2cccc(-c3c[c]ccc3)c2[nH]1 + hydrogen atom, [H] | 4.878 |
| C-H | CSc1cc2cccc(-c3cc[c]cc3)c2[nH]1 + hydrogen atom, [H] | 4.898 |
| N-H | CSC1=Cc2cccc(-c3ccccc3)c2[N]1 + hydrogen atom, [H] | 3.945 |

### CSc1cc2cccc(Br)c2[nH]1

| bond | radicals formed | bond dissociation enthalpy (eV) |
| --- | --- | --- |
| C-S | methyl radical, [CH3] + [S]c1cc2cccc(Br)c2[nH]1 | 2.585 |
| C-S | C[S] + Brc1cccc2c[c][nH]c12 | 4.042 |
| C-Br | CSc1cc2ccc[c]c2[nH]1 + bromine atom, [Br] | 3.646 |
| C-H | [CH2]Sc1cc2cccc(Br)c2[nH]1 + hydrogen atom, [H] | 4.117 |
| C-H | CSc1[c]c2cccc(Br)c2[nH]1 + hydrogen atom, [H] | 5.207 |
| C-H | CSc1cc2[c]ccc(Br)c2[nH]1 + hydrogen atom, [H] | 4.928 |
| C-H | CSc1cc2c[c]cc(Br)c2[nH]1 + hydrogen atom, [H] | 4.894 |
| C-H | CSc1cc2cc[c]c(Br)c2[nH]1 + hydrogen atom, [H] | 4.959 |
| N-H | CSC1=Cc2cccc(Br)c2[N]1 + hydrogen atom, [H] | 4.006 |

### CSc1cc2cccc(C(C)=O)c2[nH]1

| bond | radicals formed | bond dissociation enthalpy (eV) |
| --- | --- | --- |
| C-S | methyl radical, [CH3] + CC(=O)c1cccc2cc([S])[nH]c12 | 2.615 |
| C-S | C[S] + CC(=O)c1cccc2c[c][nH]c12 | 4.036 |
| C-C | CSc1cc2ccc[c]c2[nH]1 + acetyl radical, C[C]=O | 4.515 |
| C-C | CSc1cc2cccc([C]=O)c2[nH]1 + methyl radical, [CH3] | 3.753 |
| C-H | [CH2]Sc1cc2cccc(C(C)=O)c2[nH]1 + hydrogen atom, [H] | 4.100 |
| C-H | CSc1[c]c2cccc(C(C)=O)c2[nH]1 + hydrogen atom, [H] | 5.211 |
| C-H | CSc1cc2[c]ccc(C(C)=O)c2[nH]1 + hydrogen atom, [H] | 4.900 |
| C-H | CSc1cc2c[c]cc(C(C)=O)c2[nH]1 + hydrogen atom, [H] | 4.910 |
| C-H | CSc1cc2cc[c]c(C(C)=O)c2[nH]1 + hydrogen atom, [H] | 4.869 |
| C-H | [CH2]C(=O)c1cccc2cc(SC)[nH]c12 + hydrogen atom, [H] | 4.191 |
| N-H | CSC1=Cc2cccc(C(C)=O)c2[N]1 + hydrogen atom, [H] | 4.131 |

### CSc1cc2cccc(C3CC3)c2[nH]1

| bond | radicals formed | bond dissociation enthalpy (eV) |
| --- | --- | --- |
| C-S | methyl radical, [CH3] + [S]c1cc2cccc(C3CC3)c2[nH]1 | 2.544 |
| C-S | C[S] + [c]1cc2cccc(C3CC3)c2[nH]1 | 4.050 |
| C-C | CSc1cc2ccc[c]c2[nH]1 + [CH]1CC1 | 4.950 |
| C-H | [CH2]Sc1cc2cccc(C3CC3)c2[nH]1 + hydrogen atom, [H] | 4.123 |
| C-H | CSc1[c]c2cccc(C3CC3)c2[nH]1 + hydrogen atom, [H] | 5.207 |
| C-H | CSc1cc2[c]ccc(C3CC3)c2[nH]1 + hydrogen atom, [H] | 4.913 |
| C-H | CSc1cc2c[c]cc(C3CC3)c2[nH]1 + hydrogen atom, [H] | 4.896 |
| C-H | CSc1cc2cc[c]c(C3CC3)c2[nH]1 + hydrogen atom, [H] | 4.908 |
| C-H | CSc1cc2cccc([C]3CC3)c2[nH]1 + hydrogen atom, [H] | 4.165 |
| C-H | CSc1cc2cccc(C3[CH]C3)c2[nH]1 + hydrogen atom, [H] | 4.731 |
| N-H | CSC1=Cc2cccc(C3CC3)c2[N]1 + hydrogen atom, [H] | 3.879 |